Bonds broken and formed (computed, gas phase, 298.15 K, bond dissociation enthalpies in kJ/mol, from a machine-learned potential, ±2 kJ/mol)

C#CCCCCCF + hydrogen peroxide (OO) → hydroxyacetylene (C#CO) + OCCCCCF
Broken: C-C in C#CCCCCCF 524, O-O in hydrogen peroxide (OO) 210
Formed: C-O in hydroxyacetylene (C#CO) 512, C-O in OCCCCCF 393
ΔH = 734 - 905 = -171 kJ/mol

C#CCCCCCc1ccccc1 + hydrogen ([H][H]) → CCCCc1ccccc1 + propyne (C#CC)
Broken: C-C in C#CCCCCCc1ccccc1 329, H-H in hydrogen ([H][H]) 435
Formed: C-H in CCCCc1ccccc1 423, C-H in propyne (C#CC) 383
ΔH = 764 - 806 = -42 kJ/mol

C#CCCCCF + methane (C) → C#CCCCC + fluoromethane (CF)
Broken: C-C in C#CCCCCF 386, C-H in methane (C) 438
Formed: C-C in C#CCCCC 375, C-H in fluoromethane (CF) 423
ΔH = 824 - 798 = 26 kJ/mol